## Conformers (calculated, isolated molecules, atoms numbered as in the SMILES, hydrogens last, ±0.4 kJ/mol)

### CC#C[C@H](F)Cc1ccc(N)cc1

| conformer | shape | relative energy (kJ/mol) |
| --- | --- | --- |
| 1 | C3-C4-C6-C7 -66°; C4-C6-C7-C8 94°; C9-C10-N11-H22 -27° | 0.00 |
| 2 | C3-C4-C6-C7 -176°; C4-C6-C7-C8 -81°; C9-C10-N11-H22 -155° | 1.68 |
| 3 | C3-C4-C6-C7 55°; C4-C6-C7-C8 -99°; C9-C10-N11-H22 -27° | 2.05 |
| 4 | C3-C4-C6-C7 54°; C4-C6-C7-C8 -98°; C9-C10-N11-H22 28° | 2.08 |
| 5 | C3-C4-C6-C7 54°; C4-C6-C7-C8 -101°; C9-C10-N11-H22 155° | 2.16 |

### CC#CC[C@H](F)C#CC

| conformer | shape | relative energy (kJ/mol) |
| --- | --- | --- |
| 1 | C3-C4-C5-F6 -173° | 0.00 |
| 2 | C3-C4-C5-F6 -173° | 0.04 |
| 3 | C3-C4-C5-F6 -64° | 1.32 |
| 4 | C3-C4-C5-F6 64° | 4.06 |
| 5 | C3-C4-C5-F6 64° | 4.08 |

### CC#CC[C@H](F)C(C)C

| conformer | shape | relative energy (kJ/mol) |
| --- | --- | --- |
| 1 | C3-C4-C5-F6 -178°; C4-C5-C7-C8 -178° | 0.00 |
| 2 | C3-C4-C5-F6 -155°; C4-C5-C7-C8 -58° | 4.89 |
| 3 | C3-C4-C5-F6 -61°; C4-C5-C7-C8 175° | 5.37 |
| 4 | C3-C4-C5-F6 -170°; C4-C5-C7-C8 49° | 6.07 |
| 5 | C3-C4-C5-F6 -67°; C4-C5-C7-C8 -71° | 6.36 |